## Computed reaction enthalpies from bond strengths (isolated molecules, 298.15 K, bond dissociation enthalpies in kcal/mol, ±0.5 kcal/mol)

C=CC=C(O)Cc1cccs1 + Cl -> Clc1cccs1 + C=CC=C(C)O; broken C-C in C=CC=C(O)Cc1cccs1 89.6, Cl-H in Cl 103.0; formed C-Cl in Clc1cccs1 97.8, C-H in C=CC=C(C)O 83.4; ΔH 192.6 - 181.2 = 11.4 kcal/mol

C=CCC(=C)O + C -> C=CCC(O)=CC + [H][H]; broken C-H in C=CCC(=C)O 113.5, C-H in C 104.7; formed C-C in C=CCC(O)=CC 103.2, H-H in [H][H] 104.1; ΔH 218.2 - 207.3 = 10.9 kcal/mol

C=CCCC(=C)O + Br -> C=C(O)CCBr + C=C; broken C-C in C=CCCC(=C)O 100.7, Br-H in Br 87.2; formed C-Br in C=C(O)CCBr 71.5, C-H in C=C 110.5; ΔH 187.9 - 182.0 = 5.9 kcal/mol

C=CCCC(O)=CC(=C)C + BrBr -> C=C(C)C=C(O)CBr + C=CCBr; broken C-C in C=CCCC(O)=CC(=C)C 58.7, Br-Br in BrBr 46.0; formed C-Br in C=C(C)C=C(O)CBr 53.2, C-Br in C=CCBr 56.1; ΔH 104.7 - 109.3 = -4.6 kcal/mol